## Computed conformers (gas phase, atoms numbered as in the SMILES, hydrogens last, machine-learned potential, ±0.4 kJ/mol)

### CO[C@@](C)(c1nnsn1)[C@@H]1N[C@H]1[Si](C)(C)COCC1CCCC1

conformer: shape | relative energy (kJ/mol)
- 1: C1-O2-C3-C4 -56°; O2-C3-C5-N6 -106°; O2-C3-C10-N11 173°; N11-C12-Si13-C14 -67°; C12-Si13-C16-O17 -50°; hydrogen bond N11-H···O17 2.18 Å | 0.0
- 2: C1-O2-C3-C4 178°; O2-C3-C5-N6 -69°; O2-C3-C10-N11 157°; N11-C12-Si13-C14 168°; C12-Si13-C16-O17 -53°; hydrogen bond N11-H···O17 2.22 Å | 0.4
- 3: C1-O2-C3-C4 -48°; O2-C3-C5-N6 -177°; O2-C3-C10-N11 52°; N11-C12-Si13-C14 -69°; C12-Si13-C16-O17 -50°; hydrogen bond N11-H···O17 2.17 Å | 1.2
- 4: C1-O2-C3-C4 164°; O2-C3-C5-N6 -164°; O2-C3-C10-N11 -95°; N11-C12-Si13-C14 -97°; C12-Si13-C16-O17 179° | 9.2
- 5: C1-O2-C3-C4 -52°; O2-C3-C5-N6 68°; O2-C3-C10-N11 53°; N11-C12-Si13-C14 77°; C12-Si13-C16-O17 65°; hydrogen bond N11-H···O17 2.28 Å | 9.2

### CO[C@@](C)(c1nnsn1)[C@H]1N[C@H]1[Si](C)(C)COCC1CCCC1

- 1: C1-O2-C3-C4 -56°; O2-C3-C5-N6 -162°; O2-C3-C10-N11 -42°; N11-C12-Si13-C14 -120°; C12-Si13-C16-O17 48° | 0.0
- 2: C1-O2-C3-C4 -59°; O2-C3-C5-N6 32°; O2-C3-C10-N11 -49°; N11-C12-Si13-C14 1°; C12-Si13-C16-O17 81° | 2.0
- 3: C1-O2-C3-C4 -60°; O2-C3-C5-N6 34°; O2-C3-C10-N11 -46°; N11-C12-Si13-C14 1°; C12-Si13-C16-O17 81° | 6.2
- 4: C1-O2-C3-C4 -56°; O2-C3-C5-N6 60°; O2-C3-C10-N11 117°; N11-C12-Si13-C14 -78°; C12-Si13-C16-O17 -174° | 6.5
- 5: C1-O2-C3-C4 -50°; O2-C3-C5-N6 179°; O2-C3-C10-N11 -49°; N11-C12-Si13-C14 130°; C12-Si13-C16-O17 159° | 6.8

### CC(C)/C=C/c1cccc(CN)c1

- 1: C1-C2-C4-C5 118°; C4-C5-C6-C7 167°; C9-C10-C11-N12 82°; C10-C11-N12-H28 -58° | 0.0
- 2: C1-C2-C4-C5 119°; C4-C5-C6-C7 -11°; C9-C10-C11-N12 87°; C10-C11-N12-H28 -58° | 0.1
- 3: C1-C2-C4-C5 118°; C4-C5-C6-C7 5°; C9-C10-C11-N12 92°; C10-C11-N12-H28 -57° | 0.1
- 4: C1-C2-C4-C5 120°; C4-C5-C6-C7 15°; C9-C10-C11-N12 141°; C10-C11-N12-H28 177° | 0.3
- 5: C1-C2-C4-C5 -2°; C4-C5-C6-C7 9°; C9-C10-C11-N12 -93°; C10-C11-N12-H28 -58° | 1.5

### CC(C)/C=C\c1cccc(CN)c1

- 1: C1-C2-C4-C5 111°; C4-C5-C6-C7 139°; C9-C10-C11-N12 -97°; C10-C11-N12-H28 -59° | 0.0
- 2: C1-C2-C4-C5 112°; C4-C5-C6-C7 138°; C9-C10-C11-N12 83°; C10-C11-N12-H28 -58° | 0.2
- 3: C1-C2-C4-C5 -128°; C4-C5-C6-C7 -41°; C9-C10-C11-N12 87°; C10-C11-N12-H28 57° | 0.3
- 4: C1-C2-C4-C5 128°; C4-C5-C6-C7 41°; C9-C10-C11-N12 40°; C10-C11-N12-H28 -177° | 0.6
- 5: C1-C2-C4-C5 -129°; C4-C5-C6-C7 -39°; C9-C10-C11-N12 138°; C10-C11-N12-H28 -65° | 1.0

### F/C=C/c1cccc(Oc2ccccc2)c1

- 1: C2-C3-C4-C5 163°; C7-C8-O9-C10 -157°; C8-O9-C10-C11 57° | 0.0
- 2: C2-C3-C4-C5 161°; C7-C8-O9-C10 -40°; C8-O9-C10-C11 142° | 0.9
- 3: C2-C3-C4-C5 18°; C7-C8-O9-C10 147°; C8-O9-C10-C11 139° | 1.1
- 4: C2-C3-C4-C5 21°; C7-C8-O9-C10 -39°; C8-O9-C10-C11 142° | 1.3
- 5: C2-C3-C4-C5 21°; C7-C8-O9-C10 39°; C8-O9-C10-C11 -142° | 1.3

### F/C=C\c1cccc(Oc2ccccc2)c1

- 1: C2-C3-C4-C5 -176°; C7-C8-O9-C10 151°; C8-O9-C10-C11 -47° | 0.0
- 2: C2-C3-C4-C5 2°; C7-C8-O9-C10 -148°; C8-O9-C10-C11 46° | 0.4
- 3: C2-C3-C4-C5 1°; C7-C8-O9-C10 -135°; C8-O9-C10-C11 34° | 0.5
- 4: C2-C3-C4-C5 -179°; C7-C8-O9-C10 40°; C8-O9-C10-C11 41° | 0.5
- 5: C2-C3-C4-C5 0°; C7-C8-O9-C10 -45°; C8-O9-C10-C11 -36° | 0.5